## Bond strengths (computed, isolated molecules, 298.15 K, machine-learned potential, ±0.02 eV)

### CC(C)CC(O)CCl

bond,radicals formed,bond dissociation enthalpy (eV)
C-C,[CH2]C(C)C + O[CH]CCl,3.734
C-Cl,[CH2]C(O)CC(C)C + [Cl],3.761
C-C,CC(C)C[CH]O + [CH2]Cl,3.770
C-C,[CH3] + C[CH]CC(O)CCl,3.840
C-C,C[CH]C + [CH2]C(O)CCl,3.843
C-H,CC(C)C[C](O)CCl + [H],4.041
C-O,CC(C)C[CH]CCl + [OH],4.143
C-H,C[C](C)CC(O)CCl + [H],4.197
C-H,CC(C)CC(O)[CH]Cl + [H],4.326
C-H,CC(C)[CH]C(O)CCl + [H],4.355
C-H,[CH2]C(C)CC(O)CCl + [H],4.415
O-H,CC(C)CC([O])CCl + [H],4.673

### CC(=O)NCNC(=O)OCCc1ccccc1

bond,radicals formed,bond dissociation enthalpy (eV)
C-C,[CH2]OC(=O)NCNC(C)=O + [CH2]c1ccccc1,3.387
C-C,[CH3] + O=[C]NCNC(=O)OCCc1ccccc1,3.856
C-H,CC(=O)NCNC(=O)OC[CH]c1ccccc1 + [H],3.879
C-O,CC(=O)NCNC([O])=O + [CH2]Cc1ccccc1,3.964
C-N,CC([NH])=O + [CH2]NC(=O)OCCc1ccccc1,4.070
C-N,[CH2]NC(C)=O + [NH]C(=O)OCCc1ccccc1,4.083
C-H,CC(=O)N[CH]NC(=O)OCCc1ccccc1 + [H],4.084
C-H,[CH2]C(=O)NCNC(=O)OCCc1ccccc1 + [H],4.289
C-N,C[C]=O + [NH]CNC(=O)OCCc1ccccc1,4.300
C-H,CC(=O)NCNC(=O)O[CH]Cc1ccccc1 + [H],4.337
C-O,CC(=O)NCN[C]=O + [O]CCc1ccccc1,4.368
C-C,[CH2]COC(=O)NCNC(C)=O + [c]1ccccc1,4.521
C-N,CC(=O)NC[NH] + O=[C]OCCc1ccccc1,4.525
N-H,CC(=O)[N]CNC(=O)OCCc1ccccc1 + [H],4.789
C-H,CC(=O)NCNC(=O)OCCc1c[c]ccc1 + [H],4.823
N-H,CC(=O)NC[N]C(=O)OCCc1ccccc1 + [H],4.828
C-H,CC(=O)NCNC(=O)OCCc1[c]cccc1 + [H],4.850
C-H,CC(=O)NCNC(=O)OCCc1cc[c]cc1 + [H],4.895